Effects of one substituent, computed (isolated molecules, 298.15 K, machine-learned potential, ±0.03 eV)

Bond dissociation enthalpy

substituent	molecule	product	bond dissociation enthalpy (eV)
tert-butyl	COC(=O)c1cccc(NC(=O)CC(C)(C)C)c1	COC(=O)c1c[c]ccc1 + CC(C)(C)CC([NH])=O	4.808
hydroxy	COC(=O)c1cccc(NC(=O)CO)c1	COC(=O)c1c[c]ccc1 + [NH]C(=O)CO	4.829
trifluoromethyl	COC(=O)c1cccc(NC(=O)CC(F)(F)F)c1	COC(=O)c1c[c]ccc1 + [NH]C(=O)CC(F)(F)F	4.849
methylthio	COC(=O)c1cccc(NC(=O)CSC)c1	COC(=O)c1c[c]ccc1 + CSCC([NH])=O	4.882
bromo	COC(=O)c1cccc(NC(=O)CBr)c1	COC(=O)c1c[c]ccc1 + [NH]C(=O)CBr	4.889
formyl	COC(=O)c1cccc(NC(=O)CC=O)c1	COC(=O)c1c[c]ccc1 + [NH]C(=O)CC=O	4.896
carbamoyl	COC(=O)c1cccc(NC(=O)CC(N)=O)c1	COC(=O)c1c[c]ccc1 + [NH]C(=O)CC(N)=O	4.906
acetamido	COC(=O)c1cccc(NC(=O)CNC(C)=O)c1	COC(=O)c1c[c]ccc1 + CC(=O)NCC([NH])=O	4.908
methoxycarbonyl	COC(=O)CC(=O)Nc1cccc(C(=O)OC)c1	COC(=O)CC([NH])=O + COC(=O)c1c[c]ccc1	4.921
chloro	COC(=O)c1cccc(NC(=O)CCl)c1	COC(=O)c1c[c]ccc1 + [NH]C(=O)CCl	4.923
ethynyl	C#CCC(=O)Nc1cccc(C(=O)OC)c1	C#CCC([NH])=O + COC(=O)c1c[c]ccc1	4.925
fluoro	COC(=O)c1cccc(NC(=O)CF)c1	COC(=O)c1c[c]ccc1 + [NH]C(=O)CF	4.978

Deprotonation enthalpy

substituent	molecule	product	deprotonation enthalpy (eV)
vinyl	C=CC(N)(C#N)CS(C)(=O)=O	C=CC(N)(C#N)[CH-]S(C)(=O)=O	15.165
carboxymethyl	CS(=O)(=O)CC(N)(C#N)CC(=O)O	CS(=O)(=O)[CH-]C(N)(C#N)CC(=O)O	15.213
methoxycarbonyl	COC(=O)C(N)(C#N)CS(C)(=O)=O	COC(=O)C(N)(C#N)[CH-]S(C)(=O)=O	15.237
H	CS(=O)(=O)CC(N)C#N	CS(=O)(=O)[CH-]C(N)C#N	15.263
4-aminophenyl	CS(=O)(=O)CC(N)(C#N)c1ccc(N)cc1	CS(=O)(=O)[CH-]C(N)(C#N)c1ccc(N)cc1	15.330
methoxymethyl	COCC(N)(C#N)CS(C)(=O)=O	COCC(N)(C#N)[CH-]S(C)(=O)=O	15.353

Esterification with methanol with CO

substituent	molecule	product	reaction enthalpy (eV)
dihydroxyboryl	O=C(O)CCB(O)O	COC(=O)CCB(O)O + O	-0.288
cyano	N#CCCC(=O)O	COC(=O)CCC#N + O	-0.224
4-pyridyl	O=C(O)CCc1ccncc1	COC(=O)CCc1ccncc1 + O	-0.222
4-fluorophenyl	O=C(O)CCc1ccc(F)cc1	COC(=O)CCc1ccc(F)cc1 + O	-0.218
formyl	O=CCCC(=O)O	COC(=O)CCC=O + O	-0.218
2-furyl	O=C(O)CCc1ccco1	COC(=O)CCc1ccco1 + O	-0.216
acetyl	CC(=O)CCC(=O)O	COC(=O)CCC(C)=O + O	-0.215
acetamido	CC(=O)NCCC(=O)O	COC(=O)CCNC(C)=O + O	-0.214
aminomethyl	NCCCC(=O)O	COC(=O)CCCN + O	-0.213
silyl	O=C(O)CC[SiH3]	COC(=O)CC[SiH3] + O	-0.210
dimethylamino	CN(C)CCC(=O)O	COC(=O)CCN(C)C + O	-0.144
2-hydroxyethyl	O=C(O)CCCCO	COC(=O)CCCCO + O	-0.127